## Enthalpies of homolysis, calculated (gas phase, 298.15 K, ±2 kJ/mol)

### CC(C#N)CC(C)(CCCO)c1cnnnc1C#N

bond: radicals formed, enthalpy of homolysis (kJ/mol)
C-C: CC(C#N)CC(C)(CCCO)c1[c]nnnc1 + [C]#N, 495.7
C-C: C[CH]CC(C)(CCCO)c1cnnnc1C#N + [C]#N, 489.9
C-H: CC(C#N)CC(C)(CCCO)c1[c]nnnc1C#N + hydrogen atom ([H]), 442.7
O-H: CC(C#N)CC(C)(CCC[O])c1cnnnc1C#N + hydrogen atom ([H]), 439.0
C-H: [CH2]C(C#N)CC(C)(CCCO)c1cnnnc1C#N + hydrogen atom ([H]), 430.1
C-H: [CH2]C(CCCO)(CC(C)C#N)c1cnnnc1C#N + hydrogen atom ([H]), 426.7
C-C: C[C](CCCO)CC(C)C#N + N#Cc1[c]cnnn1, 413.9
C-H: CC(C#N)[CH]C(C)(CCCO)c1cnnnc1C#N + hydrogen atom ([H]), 413.6
C-H: CC(C#N)CC(C)(C[CH]CO)c1cnnnc1C#N + hydrogen atom ([H]), 411.9
C-H: CC(C#N)CC(C)(CC[CH]O)c1cnnnc1C#N + hydrogen atom ([H]), 398.6
C-H: CC(C#N)CC(C)([CH]CCO)c1cnnnc1C#N + hydrogen atom ([H]), 397.8
C-O: [CH2]CCC(C)(CC(C)C#N)c1cnnnc1C#N + hydroxyl radical ([OH]), 393.5
C-H: C[C](C#N)CC(C)(CCCO)c1cnnnc1C#N + hydrogen atom ([H]), 371.0
C-C: [CH2]C(C)(CC(C)C#N)c1cnnnc1C#N + [CH2]CO, 369.8
C-C: [CH2]CC(C)(CC(C)C#N)c1cnnnc1C#N + [CH2]O, 357.2
C-C: methyl radical ([CH3]) + CC(C[CH]C#N)(CCCO)c1cnnnc1C#N, 336.4
C-C: C[CH]C#N + [CH2]C(C)(CCCO)c1cnnnc1C#N, 329.6
C-C: CC(C#N)C[C](CCCO)c1cnnnc1C#N + methyl radical ([CH3]), 305.1
C-C: [CH2]C(C)C#N + C[C](CCCO)c1cnnnc1C#N, 301.0
C-C: C[C](CC(C)C#N)c1cnnnc1C#N + [CH2]CCO, 300.3

### methoxymethylcyclopentane (COCC1CCCC1)

C-H: COCC1[CH]CCC1 + hydrogen atom ([H]), 404.4
C-H: COCC1C[CH]CC1 + hydrogen atom ([H]), 402.4
C-H: [CH2]OCC1CCCC1 + hydrogen atom ([H]), 401.9
C-H: COC[C]1CCCC1 + hydrogen atom ([H]), 400.8
C-H: CO[CH]C1CCCC1 + hydrogen atom ([H]), 397.9
C-O: methoxy radical (C[O]) + [CH2]C1CCCC1, 359.0
C-O: methyl radical ([CH3]) + [O]CC1CCCC1, 349.3
C-C: [CH2]OC + [CH]1CCCC1, 348.1

### NCCNC(=O)c1cccc(C(N)=O)c1

C-H: NCCNC(=O)c1c[c]cc(C(N)=O)c1 + hydrogen atom ([H]), 468.9
C-H: NCCNC(=O)c1[c]ccc(C(N)=O)c1 + hydrogen atom ([H]), 461.7
C-H: NCCNC(=O)c1cc[c]c(C(N)=O)c1 + hydrogen atom ([H]), 461.1
N-H: [NH]C(=O)c1cccc(C(=O)NCCN)c1 + hydrogen atom ([H]), 460.1
C-H: NCCNC(=O)c1[c]c(C(N)=O)ccc1 + hydrogen atom ([H]), 456.2
N-H: NCC[N]C(=O)c1cccc(C(N)=O)c1 + hydrogen atom ([H]), 451.3
C-C: NCCN[C]=O + NC(=O)c1c[c]ccc1, 422.7
C-C: NCCNC(=O)c1c[c]ccc1 + N[C]=O, 419.0
N-H: [NH]CCNC(=O)c1cccc(C(N)=O)c1 + hydrogen atom ([H]), 416.9
C-N: NCCNC(=O)c1cccc([C]=O)c1 + amino radical ([NH2]), 408.1
C-N: [NH]CCN + NC(=O)c1cccc([C]=O)c1, 406.0
C-N: [CH2]CN + [NH]C(=O)c1cccc(C(N)=O)c1, 404.1
C-H: NC[CH]NC(=O)c1cccc(C(N)=O)c1 + hydrogen atom ([H]), 383.7
C-H: N[CH]CNC(=O)c1cccc(C(N)=O)c1 + hydrogen atom ([H]), 380.0
C-N: amino radical ([NH2]) + [CH2]CNC(=O)c1cccc(C(N)=O)c1, 366.4
C-C: [CH2]N + [CH2]NC(=O)c1cccc(C(N)=O)c1, 321.3

### difluoromethylcyclopentane (FC(F)C1CCCC1)

C-F: fluorine atom ([F]) + F[CH]C1CCCC1, 509.7
C-H: F[C](F)C1CCCC1 + hydrogen atom ([H]), 424.5
C-H: FC(F)[C]1CCCC1 + hydrogen atom ([H]), 404.5
C-H: FC(F)C1[CH]CCC1 + hydrogen atom ([H]), 403.6
C-H: FC(F)C1C[CH]CC1 + hydrogen atom ([H]), 402.7
C-C: F[CH]F + [CH]1CCCC1, 387.8

### FC1CC(S)CO1

C-F: fluorine atom ([F]) + SC1C[CH]OC1, 489.2
C-H: F[C]1CC(S)CO1 + hydrogen atom ([H]), 420.1
C-H: FC1[CH]C(S)CO1 + hydrogen atom ([H]), 415.2
C-H: FC1CC(S)[CH]O1 + hydrogen atom ([H]), 395.0
C-H: FC1C[C](S)CO1 + hydrogen atom ([H]), 390.2
S-H: FC1CC([S])CO1 + hydrogen atom ([H]), 366.8
C-S: FC1C[CH]CO1 + sulfanyl radical ([SH]), 302.7

### CC(=O)NCC=CCOC(C)=O

C-H: CC(=O)NCC=[C]COC(C)=O + hydrogen atom ([H]), 459.2
N-H: CC(=O)[N]CC=CCOC(C)=O + hydrogen atom ([H]), 449.4
C-H: CC(=O)NC[C]=CCOC(C)=O + hydrogen atom ([H]), 447.8
C-C: [CH]=CCNC(C)=O + [CH2]OC(C)=O, 419.1
C-O: CC(=O)NCC=CC[O] + acetyl radical (C[C]=O), 418.5
C-H: [CH2]C(=O)OCC=CCNC(C)=O + hydrogen atom ([H]), 413.2
C-H: [CH2]C(=O)NCC=CCOC(C)=O + hydrogen atom ([H]), 411.9
C-N: acetyl radical (C[C]=O) + CC(=O)OCC=CC[NH], 403.4
C-C: [CH2]NC(C)=O + [CH]=CCOC(C)=O, 396.5
C-C: CC(=O)NCC=CCO[C]=O + methyl radical ([CH3]), 388.3
C-C: methyl radical ([CH3]) + CC(=O)OCC=CCN[C]=O, 369.7
C-H: CC(=O)NCC=C[CH]OC(C)=O + hydrogen atom ([H]), 351.5
C-N: CC([NH])=O + [CH2]C=CCOC(C)=O, 337.5
C-H: CC(=O)N[CH]C=CCOC(C)=O + hydrogen atom ([H]), 323.0
C-O: [CH2]C=CCNC(C)=O + CC([O])=O, 309.2

### O=C(O)c1cncs1

C-H: O=C(O)c1[c]ncs1 + hydrogen atom ([H]), 482.9
C-H: O=C(O)c1cn[c]s1 + hydrogen atom ([H]), 467.8
C-C: O=[C]O + [c]1cncs1, 465.1
O-H: [O]C(=O)c1cncs1 + hydrogen atom ([H]), 464.2
C-O: O=[C]c1cncs1 + hydroxyl radical ([OH]), 452.7

### Oc1cc2cccc(C(F)(F)F)c2[nH]1

C-H: Oc1[c]c2cccc(C(F)(F)F)c2[nH]1 + hydrogen atom ([H]), 504.6
C-F: Oc1cc2cccc([C](F)F)c2[nH]1 + fluorine atom ([F]), 498.2
C-O: hydroxyl radical ([OH]) + FC(F)(F)c1cccc2c[c][nH]c12, 490.0
C-H: Oc1cc2cc[c]c(C(F)(F)F)c2[nH]1 + hydrogen atom ([H]), 478.4
C-H: Oc1cc2c[c]cc(C(F)(F)F)c2[nH]1 + hydrogen atom ([H]), 475.1
C-H: Oc1cc2[c]ccc(C(F)(F)F)c2[nH]1 + hydrogen atom ([H]), 474.4
C-C: Oc1cc2ccc[c]c2[nH]1 + F[C](F)F, 469.7
N-H: OC1=Cc2cccc(C(F)(F)F)c2[N]1 + hydrogen atom ([H]), 364.5
O-H: [O]c1cc2cccc(C(F)(F)F)c2[nH]1 + hydrogen atom ([H]), 296.3